# Computed effects of one substituent (isolated molecules, 298.15 K, machine-learned potential, ±3 kJ/mol)

## Bond dissociation enthalpy

substituent: molecule; product; bond dissociation enthalpy (kJ/mol)
isopropyl: CC(C)CSSCc1cccs1; CC(C)CS[S] + [CH2]c1cccs1; 190
H: CSSCc1cccs1; CS[S] + [CH2]c1cccs1; 191
2-hydroxyethyl: OCCCSSCc1cccs1; OCCCS[S] + [CH2]c1cccs1; 191
trimethylsilyl: C[Si](C)(C)CSSCc1cccs1; C[Si](C)(C)CS[S] + [CH2]c1cccs1; 194
hydroxymethyl: OCCSSCc1cccs1; OCCS[S] + [CH2]c1cccs1; 194
4-chlorophenyl: Clc1ccc(CSSCc2cccs2)cc1; [S]SCc1ccc(Cl)cc1 + [CH2]c1cccs1; 198
4-nitrophenyl: O=[N+]([O-])c1ccc(CSSCc2cccs2)cc1; O=[N+]([O-])c1ccc(CS[S])cc1 + [CH2]c1cccs1; 200
phenoxy: c1ccc(OCSSCc2cccs2)cc1; [S]SCOc1ccccc1 + [CH2]c1cccs1; 206

trimethylsilyl: C[Si](C)(C)C(CO)CCc1ccccc1; C[Si](C)(C)[C](CO)CCc1ccccc1 + [H]; 389
hydroxy: OCC(O)CCc1ccccc1; OC[C](O)CCc1ccccc1 + [H]; 391
methyl: CC(CO)CCc1ccccc1; C[C](CO)CCc1ccccc1 + [H]; 400
cyanomethyl: N#CCC(CO)CCc1ccccc1; N#CC[C](CO)CCc1ccccc1 + [H]; 409
chloro: OCC(Cl)CCc1ccccc1; OC[C](Cl)CCc1ccccc1 + [H]; 412
hydroxymethyl: OCC(CO)CCc1ccccc1; OC[C](CO)CCc1ccccc1 + [H]; 412
trifluoromethyl: OCC(CCc1ccccc1)C(F)(F)F; OC[C](CCc1ccccc1)C(F)(F)F + [H]; 416
H: OCCCCc1ccccc1; OC[CH]CCc1ccccc1 + [H]; 417

## Deprotonation enthalpy

substituent: molecule; product; deprotonation enthalpy (kJ/mol)
nitro: NC(Cc1ccccc1)C(=O)NC[N+](=O)[O-]; NC(Cc1ccccc1)C(=O)N[CH-][N+](=O)[O-]; 1445
formyl: NC(Cc1ccccc1)C(=O)NCC=O; NC(Cc1ccccc1)C(=O)N[CH-]C=O; 1454
acetyl: CC(=O)CNC(=O)C(N)Cc1ccccc1; CC(=O)[CH-]NC(=O)C(N)Cc1ccccc1; 1467
carboxy: NC(Cc1ccccc1)C(=O)NCC(=O)O; NC(Cc1ccccc1)C(=O)N[CH-]C(=O)O; 1489
methoxycarbonyl: COC(=O)CNC(=O)C(N)Cc1ccccc1; COC(=O)[CH-]NC(=O)C(N)Cc1ccccc1; 1504
methylsulfonyl: CS(=O)(=O)CNC(=O)C(N)Cc1ccccc1; CS(=O)(=O)[CH-]NC(=O)C(N)Cc1ccccc1; 1508
carbamoyl: NC(=O)CNC(=O)C(N)Cc1ccccc1; NC(=O)[CH-]NC(=O)C(N)Cc1ccccc1; 1520
cyano: N#CCNC(=O)C(N)Cc1ccccc1; N#C[CH-]NC(=O)C(N)Cc1ccccc1; 1524